Reaction energies (calculated, isolated molecules, 298.15 K, machine-learned potential, ±0.5 kcal/mol):

| reaction | type | ΔH (kcal/mol) | Gibbs energy of reaction (kcal/mol) |
| --- | --- | --- | --- |
| C=CCPC + Br → CPCC(C)Br | addition of hydrogen bromide to the C=C bond | -17.7 | -7.2 |
| C=CCPC + O → CPCC(C)O | addition of water to the C=C bond | -10.9 | 0.5 |
| C=CCPC + BrBr → CPCC(Br)CBr | addition of bromine to the C=C bond | -28.3 | -17.2 |
| C=CCPC + C → C=C + CCPC | exchange of groups with methane | 6.7 | 5.7 |
| C=CCPC + [H][H] → CCCPC | hydrogenation of the C=C bond | -28.5 | -20.2 |
| C=CCPC + ClCl → C=CC(Cl)PC + Cl | chlorination of a saturated carbon | -27.8 | -27.1 |
| C=CCPC + C → C=CC + CPC | exchange of groups with methane | 2.9 | 0.9 |
| C=CCPC + ClCl → C=CCPCCl + Cl | chlorination of a saturated carbon | -26.8 | -26.2 |
| C=CCPC(C)C + ClCl → C=CC(Cl)PC(C)C + Cl | chlorination of a saturated carbon | -27.4 | -26.9 |
| C=CCPC(C)C + [H][H] → CCCPC(C)C | hydrogenation of the C=C bond | -28.4 | -20.3 |
| C=CCPC(C)C + ClCl → C=CCPC(C)(C)Cl + Cl | chlorination of a saturated carbon | -30.8 | -30.1 |
| C=CCPC(C)C + C → C=CCPCC + CC | exchange of groups with methane | 3.7 | 2.6 |
| C=CCPC(C)C + Br → CC(Br)CPC(C)C | addition of hydrogen bromide to the C=C bond | -18.1 | -7.0 |
| C=CCPC(C)C + O → CC(O)CPC(C)C | addition of water to the C=C bond | -11.4 | -0.2 |
| C=CCPC(C)C + Br → CC(C)PCCCBr | addition of hydrogen bromide to the C=C bond | -15.4 | -4.9 |
| C=CCPC(C)C + BrBr → CC(C)PCC(Br)CBr | addition of bromine to the C=C bond | -28.6 | -16.7 |